## Geometry of C[S@@](=O)C[C@H](Cl)CC(=O)O, C5H9ClO3S (calculated, gas phase, Å, at the energy minimum)

Rotational constants (GHz): 1.329, 0.723, 0.543

19
C5H9ClO3S
H -0.0640 -1.8892 -3.1628
C 0.9062 1.0628 1.3765
H 1.7788 0.9159 0.7402
C -0.5060 -0.8140 0.2931
H -1.1698 -2.4904 -1.8992
H -1.0273 -1.7403 0.5362
O -0.5799 2.9361 1.4727
H -1.2216 -0.7640 -2.3989
H 0.9253 -1.0177 1.8844
C -0.5903 -1.6370 -2.2463
H 0.4882 1.4784 -0.9506
C 0.2013 -0.2849 1.5331
H 1.2295 1.3958 2.3587
H -1.2206 -0.0870 -0.0952
O 1.2917 0.0403 -1.4867
S 0.6578 -1.2353 -1.0273
O -0.0805 2.1679 -0.5454
C 0.0172 2.1491 0.7920
Cl -1.0360 -0.1865 2.8255